**Computed conformers (gas phase, atoms numbered as in the SMILES, hydrogens last, machine-learned potential, ±0.4 kJ/mol)**

CC(C)c1nocc1N(C)C:

conformer: shape, relative energy (kJ/mol)
1: C1-C2-C4-N5 -1°; C7-C8-N9-C10 123°, 0.0
2: C1-C2-C4-N5 -49°; C7-C8-N9-C10 11°, 1.3
3: C1-C2-C4-N5 117°; C7-C8-N9-C10 70°, 7.0
4: C1-C2-C4-N5 142°; C7-C8-N9-C10 114°, 8.6

CC(C)c1nonc1[C@@](C)(NN)S(N)(=O)=O:

1: C1-C2-C4-N5 -45°; N7-C8-C9-C10 -132°; C8-C9-N11-N12 -69°; C9-N11-N12-H28 -153°; C8-C9-S13-N14 175°, 0.0
2: C1-C2-C4-N5 -67°; N7-C8-C9-C10 22°; C8-C9-N11-N12 -64°; C9-N11-N12-H28 -92°; C8-C9-S13-N14 70°, 4.4
3: C1-C2-C4-N5 13°; N7-C8-C9-C10 83°; C8-C9-N11-N12 -171°; C9-N11-N12-H28 -38°; C8-C9-S13-N14 67°; hydrogen bond N12-H···O16 2.17 Å, 5.4
4: C1-C2-C4-N5 75°; N7-C8-C9-C10 -131°; C8-C9-N11-N12 -69°; C9-N11-N12-H28 -77°; C8-C9-S13-N14 176°, 7.3
5: C1-C2-C4-N5 -85°; N7-C8-C9-C10 11°; C8-C9-N11-N12 -64°; C9-N11-N12-H28 32°; C8-C9-S13-N14 52°, 12.0

CC(C)c1nsc(C(C)(C)C/C=N/O)n1:

1: C1-C2-C4-N5 117°; S6-C7-C8-C9 -14°; C7-C8-C11-C12 59°; C8-C11-C12-N13 113°; C12-N13-O14-H32 -179°, 0.0
2: C1-C2-C4-N5 120°; S6-C7-C8-C9 -2°; C7-C8-C11-C12 61°; C8-C11-C12-N13 114°; C12-N13-O14-H32 -179°, 0.2
3: C1-C2-C4-N5 -12°; S6-C7-C8-C9 -10°; C7-C8-C11-C12 61°; C8-C11-C12-N13 115°; C12-N13-O14-H32 -179°, 0.7

CC(C)c1nsc(C(C)(C)C/C=N\O)n1:

1: C1-C2-C4-N5 118°; S6-C7-C8-C9 -12°; C7-C8-C11-C12 59°; C8-C11-C12-N13 102°; C12-N13-O14-H32 178°, 0.0
2: C1-C2-C4-N5 116°; S6-C7-C8-C9 -20°; C7-C8-C11-C12 58°; C8-C11-C12-N13 101°; C12-N13-O14-H32 178°, 0.1
3: C1-C2-C4-N5 -11°; S6-C7-C8-C9 -10°; C7-C8-C11-C12 59°; C8-C11-C12-N13 102°; C12-N13-O14-H32 178°, 0.8
4: C1-C2-C4-N5 116°; S6-C7-C8-C9 38°; C7-C8-C11-C12 71°; C8-C11-C12-N13 99°; C12-N13-O14-H32 178°, 5.6

CC(C)c1nsc(N(C)[C@@H]2Cc3nonc3[C@@H]3CC[C@H]23)c1Cl:

1: C1-C2-C4-N5 -23°; S6-C7-N8-C9 13°; C7-N8-C10-C11 -145°, 0.0
2: C1-C2-C4-N5 97°; S6-C7-N8-C9 136°; C7-N8-C10-C11 73°, 8.3
3: C1-C2-C4-N5 -24°; S6-C7-N8-C9 108°; C7-N8-C10-C11 172°, 8.5
4: C1-C2-C4-N5 99°; S6-C7-N8-C9 -111°; C7-N8-C10-C11 -46°, 11.1
5: C1-C2-C4-N5 117°; S6-C7-N8-C9 52°; C7-N8-C10-C11 72°, 11.5

CC(C)c1nsc(N(C)[C@@H]2Cc3nonc3[C@H]3CC[C@H]32)c1Cl:

1: C1-C2-C4-N5 66°; S6-C7-N8-C9 -16°; C7-N8-C10-C11 -76°, 0.0
2: C1-C2-C4-N5 120°; S6-C7-N8-C9 13°; C7-N8-C10-C11 -140°, 1.3
3: C1-C2-C4-N5 100°; S6-C7-N8-C9 71°; C7-N8-C10-C11 -47°, 3.2
4: C1-C2-C4-N5 101°; S6-C7-N8-C9 44°; C7-N8-C10-C11 61°, 3.2
5: C1-C2-C4-N5 118°; S6-C7-N8-C9 62°; C7-N8-C10-C11 69°, 10.1